Geometry and vibrations (calculated, isolated molecules, Å, at the energy minimum)

**CCc1ccc(C(N)=O)cn1, C8H10N2O**

21
CCc1ccc(C(N)=O)cn1 C8H10N2O
H 0.535 -0.420 -2.660
H -2.340 -2.206 0.640
H 1.909 0.948 1.151
H 2.768 2.434 -0.098
H 3.840 2.512 -1.438
H -2.377 0.407 2.233
C -0.715 -0.839 0.471
H -1.370 -1.534 -1.455
C 1.347 0.383 -0.855
H -3.308 0.101 0.766
N 0.187 -0.154 1.184
C -0.627 -0.961 -0.918
N 3.165 1.993 -0.905
C -1.855 -1.437 1.241
C 1.187 0.434 0.527
H -3.670 -0.798 2.241
O 2.754 0.724 -2.729
C -2.867 -0.367 1.645
C 2.468 1.041 -1.589
H -1.451 -1.913 2.134
C 0.417 -0.348 -1.588

Vibrational wavenumbers, cm⁻¹: 36, 59, 74, 180, 188, 235, 311, 342, 359, 381, 413, 482, 525, 567, 597, 648, 708, 746, 788, 803, 832, 872, 955, 993, 1010, 1043, 1073, 1092, 1099, 1142, 1163, 1251, 1261, 1294, 1347, 1364, 1388, 1408, 1414, 1490, 1505, 1514, 1532, 1609, 1631, 1648, 1758, 3042, 3056, 3101, 3122, 3131, 3161, 3192, 3212, 3602, 3734
Zero-point energy: 451 kJ/mol
Entropy at 298.15 K (vibrations below 60 cm^-1 counted as 60): 422.8 J/(mol K)
Rotational constants (GHz): 3.194, 0.580, 0.516

**O/C(=C\Oc1ccccc1)CCl, C9H9ClO2**

21
O/C(=C\Oc1ccccc1)CCl C9H9ClO2
C -1.780 -1.597 -0.116
C -2.023 -2.425 -1.202
H 0.467 -1.394 -3.249
C 1.759 2.906 1.706
H 0.933 0.064 -1.310
H 1.388 3.534 0.903
C -0.168 -1.450 -2.376
H -1.419 -2.994 -3.185
H -2.394 -1.633 0.772
C -0.723 -0.695 -0.171
H 1.671 3.422 2.657
Cl 3.515 2.668 1.425
C 0.095 -0.617 -1.291
O -0.529 0.082 0.950
O 1.311 0.846 2.818
C 1.039 1.615 1.734
C -1.223 -2.352 -2.339
H -0.049 1.857 -0.082
H 0.798 0.034 2.734
C 0.175 1.253 0.784
H -2.845 -3.126 -1.162

Vibrational wavenumbers, cm⁻¹: 26, 39, 64, 110, 165, 201, 285, 295, 340, 420, 446, 480, 510, 565, 600, 625, 679, 703, 746, 768, 789, 838, 844, 912, 924, 944, 982, 1001, 1018, 1044, 1098, 1132, 1172, 1184, 1189, 1210, 1268, 1294, 1322, 1353, 1360, 1427, 1483, 1492, 1530, 1641, 1649, 1755, 3101, 3169, 3187, 3194, 3204, 3209, 3214, 3217, 3784
Zero-point energy: 426 kJ/mol
Entropy at 298.15 K (vibrations below 60 cm^-1 counted as 60): 443.0 J/(mol K)
Rotational constants (GHz): 2.097, 0.334, 0.302

**C#CCC[C@@H](O)[C@H](O)CC=C, C9H14O2**

25
C#CCC[C@@H](O)[C@H](O)CC=C C9H14O2
C -2.889 0.240 -1.004
H 2.557 -2.339 0.755
H -1.915 3.016 -3.295
H -0.486 1.254 -0.108
C 0.423 -0.354 0.954
O -1.641 0.732 1.523
C -1.660 -0.507 -0.478
C -2.192 2.228 -2.640
C 1.458 -0.642 -0.131
H -1.062 1.136 2.177
C -0.815 0.358 0.433
O 0.967 0.523 1.934
H -1.066 -0.853 -1.324
C 2.668 -1.303 0.452
H -3.535 -0.454 -1.541
H -1.993 -1.380 0.087
C -2.526 1.337 -1.899
H 4.668 -1.197 1.114
H 0.111 -1.291 1.432
H 1.832 0.189 2.188
H -3.457 0.632 -0.161
H 1.015 -1.289 -0.890
C 3.831 -0.685 0.662
H 1.734 0.301 -0.606
H 3.974 0.348 0.370

Vibrational wavenumbers, cm⁻¹: 32, 55, 83, 88, 102, 160, 199, 227, 281, 322, 338, 355, 402, 415, 446, 449, 509, 527, 580, 639, 650, 682, 809, 873, 886, 943, 949, 971, 1001, 1026, 1031, 1063, 1094, 1123, 1132, 1147, 1209, 1230, 1263, 1277, 1294, 1320, 1328, 1354, 1367, 1378, 1381, 1441, 1456, 1460, 1480, 1485, 1487, 1689, 2173, 2991, 3007, 3045, 3049, 3060, 3097, 3103, 3114, 3140, 3149, 3237, 3465, 3805, 3812
Zero-point energy: 561 kJ/mol
Entropy at 298.15 K (vibrations below 60 cm^-1 counted as 60): 467.1 J/(mol K)
Rotational constants (GHz): 1.881, 0.527, 0.475